Computed dissociation curves (gas phase, molecules kept rigid in the shapes that they have in contact, zero with the same shapes far apart, from a machine-learned potential, ±0.1 kcal/mol)

CNC(=O)CO and hydrogen cyanide, C#N, O···H:

{"distance_angstrom": 1.54, "interaction_energy_kcal_per_mol": -3.4}
{"distance_angstrom": 1.74, "interaction_energy_kcal_per_mol": -7.0}
{"distance_angstrom": 1.94, "interaction_energy_kcal_per_mol": -7.8}
{"distance_angstrom": 2.14, "interaction_energy_kcal_per_mol": -7.4}
{"distance_angstrom": 2.34, "interaction_energy_kcal_per_mol": -6.6}
{"distance_angstrom": 2.64, "interaction_energy_kcal_per_mol": -5.2}
{"distance_angstrom": 2.94, "interaction_energy_kcal_per_mol": -4.1}
{"distance_angstrom": 3.44, "interaction_energy_kcal_per_mol": -2.8}
{"distance_angstrom": 3.94, "interaction_energy_kcal_per_mol": -1.9}
{"distance_angstrom": 4.94, "interaction_energy_kcal_per_mol": -1.0}
{"distance_angstrom": 5.94, "interaction_energy_kcal_per_mol": -0.6}
{"distance_angstrom": 7.94, "interaction_energy_kcal_per_mol": -0.3}

CSSCN and toluene, Cc1ccccc1, S···C:

{"distance_angstrom": 3.56, "interaction_energy_kcal_per_mol": -3.3}
{"distance_angstrom": 3.76, "interaction_energy_kcal_per_mol": -5.4}
{"distance_angstrom": 3.96, "interaction_energy_kcal_per_mol": -5.9}
{"distance_angstrom": 4.16, "interaction_energy_kcal_per_mol": -5.6}
{"distance_angstrom": 4.36, "interaction_energy_kcal_per_mol": -5.0}
{"distance_angstrom": 4.66, "interaction_energy_kcal_per_mol": -3.9}
{"distance_angstrom": 4.96, "interaction_energy_kcal_per_mol": -2.9}
{"distance_angstrom": 5.46, "interaction_energy_kcal_per_mol": -1.8}
{"distance_angstrom": 5.96, "interaction_energy_kcal_per_mol": -1.1}
{"distance_angstrom": 6.96, "interaction_energy_kcal_per_mol": -0.5}
{"distance_angstrom": 7.96, "interaction_energy_kcal_per_mol": -0.2}
{"distance_angstrom": 9.96, "interaction_energy_kcal_per_mol": -0.1}